## Reaction enthalpies from bond strengths, computed (gas phase, 298.15 K, bond dissociation enthalpies in kcal/mol, ±0.5 kcal/mol)

CC(=O)c1cccc(CN)c1 + Cl (hydrogen chloride) -> CC(=O)c1cccc(CCl)c1 + N (ammonia)
Broken: C-N in CC(=O)c1cccc(CN)c1 73.6, Cl-H in Cl (hydrogen chloride) 103.0
Formed: C-Cl in CC(=O)c1cccc(CCl)c1 71.5, N-H in N (ammonia) 107.2
ΔH = 176.6 - 178.7 = -2.1 kcal/mol